## Proton affinities (calculated, gas phase, 298.15 K, from a machine-learned potential, ±0.5 kcal/mol)

### O=COCc1ccccc1

{"ion_formed": "[OH+]=COCc1ccccc1", "atom": "O", "proton_affinity_kcal_per_mol": 195.8}
{"ion_formed": "O=C[OH+]Cc1ccccc1", "atom": "O", "proton_affinity_kcal_per_mol": 177.4}

### C=Cc1cc(C)on1

{"ion_formed": "C=Cc1cc(C)o[nH+]1", "atom": "N", "proton_affinity_kcal_per_mol": 213.0}